## Calculated isomers (gas phase, 298.15 K, ±1.2 kJ/mol)

### C11H11ClO3

{"isomer": "COC(=O)/C=C/OCc1ccc(Cl)cc1", "enthalpy_above_the_lowest_of_these_kj_per_mol": 0.0}
{"isomer": "COC(=O)/C=C\\OCc1ccc(Cl)cc1", "enthalpy_above_the_lowest_of_these_kj_per_mol": 15.6}

### C18H29N3OS

{"isomer": "c1cncc(SC[C@H]2CNCC[C@@H](NC[C@H]3CCCCO3)C2)c1", "enthalpy_above_the_lowest_of_these_kj_per_mol": 0.0}
{"isomer": "c1cncc(SC[C@H]2CNCC[C@@H](NC[C@@H]3CCCCO3)C2)c1", "enthalpy_above_the_lowest_of_these_kj_per_mol": 1.0}
{"isomer": "c1cncc(SC[C@H]2CNCC[C@H](NC[C@@H]3CCCCO3)C2)c1", "enthalpy_above_the_lowest_of_these_kj_per_mol": 12.0}
{"isomer": "c1cncc(SC[C@H]2CNCC[C@H](NC[C@H]3CCCCO3)C2)c1", "enthalpy_above_the_lowest_of_these_kj_per_mol": 14.4}

### C14H20BNO2S2

{"isomer": "OB(O)c1ccsc1/C=C/[C@]12CCCCS[C@H]1CNC2", "enthalpy_above_the_lowest_of_these_kj_per_mol": 0.0}
{"isomer": "OB(O)c1ccsc1/C=C\\[C@]12CCCCS[C@@H]1CNC2", "enthalpy_above_the_lowest_of_these_kj_per_mol": 12.3}
{"isomer": "OB(O)c1ccsc1/C=C/[C@]12CCCCS[C@@H]1CNC2", "enthalpy_above_the_lowest_of_these_kj_per_mol": 18.2}
{"isomer": "OB(O)c1ccsc1/C=C\\[C@]12CCCCS[C@H]1CNC2", "enthalpy_above_the_lowest_of_these_kj_per_mol": 20.7}

### C14H18O

{"isomer": "c1ccc(C[C@H]2C[C@H](C3CC3)CO2)cc1", "enthalpy_above_the_lowest_of_these_kj_per_mol": 0.0}
{"isomer": "c1ccc(C[C@H]2C[C@@H](C3CC3)CO2)cc1", "enthalpy_above_the_lowest_of_these_kj_per_mol": 0.6}